# Bond dissociation enthalpies, calculated (gas phase, 298.15 K, some bonds left out, from a machine-learned potential, ±3 kJ/mol)

## COC(=O)N(Cc1nnns1)C1CCCN1

| bond | radicals formed | bond dissociation enthalpy (kJ/mol) |
| --- | --- | --- |
| C-O | methyl radical ([CH3]) + [O]C(=O)N(Cc1nnns1)C1CCCN1 | 362.9 |
| C-O | methoxy radical (C[O]) + O=[C]N(Cc1nnns1)C1CCCN1 | 411.9 |
| C-N | CO[C]=O + C1CNC([N]Cc2nnns2)C1 | 405.4 |
| C-N | COC(=O)[N]C1CCCN1 + [CH2]c1nnns1 | 339.1 |
| C-C | [CH2]N(C(=O)OC)C1CCCN1 + [c]1nnns1 | 435.0 |
| C-N | COC(=O)[N]Cc1nnns1 + [CH]1CCCN1 | 374.1 |
| C-H | [CH2]OC(=O)N(Cc1nnns1)C1CCCN1 + hydrogen atom ([H]) | 414.8 |
| C-H | COC(=O)N([CH]c1nnns1)C1CCCN1 + hydrogen atom ([H]) | 362.9 |
| C-H | COC(=O)N(Cc1nnns1)[C]1CCCN1 + hydrogen atom ([H]) | 378.5 |
| C-H | COC(=O)N(Cc1nnns1)C1[CH]CCN1 + hydrogen atom ([H]) | 407.4 |
| C-H | COC(=O)N(Cc1nnns1)C1C[CH]CN1 + hydrogen atom ([H]) | 410.4 |
| C-H | COC(=O)N(Cc1nnns1)C1CC[CH]N1 + hydrogen atom ([H]) | 383.9 |
| N-H | COC(=O)N(Cc1nnns1)C1CCC[N]1 + hydrogen atom ([H]) | 394.6 |

## COC(=O)N(N)c1ccsc1

| bond | radicals formed | bond dissociation enthalpy (kJ/mol) |
| --- | --- | --- |
| C-O | methoxy radical (C[O]) + NN([C]=O)c1ccsc1 | 405.0 |
| C-N | CO[C]=O + N[N]c1ccsc1 | 303.5 |
| N-N | COC(=O)[N]c1ccsc1 + amino radical ([NH2]) | 238.7 |
| C-N | COC(=O)[N]N + [c]1ccsc1 | 340.2 |
| C-H | [CH2]OC(=O)N(N)c1ccsc1 + hydrogen atom ([H]) | 416.7 |
| N-H | COC(=O)N([NH])c1ccsc1 + hydrogen atom ([H]) | 350.9 |
| C-H | COC(=O)N(N)c1[c]csc1 + hydrogen atom ([H]) | 484.9 |
| C-H | COC(=O)N(N)c1c[c]sc1 + hydrogen atom ([H]) | 492.6 |
| C-H | COC(=O)N(N)c1[c]scc1 + hydrogen atom ([H]) | 495.0 |

## COC(=O)N(O)c1ccc(OC2CCSCC2)nn1

| bond | radicals formed | bond dissociation enthalpy (kJ/mol) |
| --- | --- | --- |
| C-O | methoxy radical (C[O]) + O=[C]N(O)c1ccc(OC2CCSCC2)nn1 | 395.2 |
| C-N | CO[C]=O + O[N]c1ccc(OC2CCSCC2)nn1 | 272.1 |
| N-O | COC(=O)[N]c1ccc(OC2CCSCC2)nn1 + hydroxyl radical ([OH]) | 214.7 |
| C-N | COC(=O)[N]O + [c]1ccc(OC2CCSCC2)nn1 | 327.6 |
| C-O | COC(=O)N(O)c1cc[c]nn1 + [O]C1CCSCC1 | 428.5 |
| C-O | COC(=O)N(O)c1ccc([O])nn1 + [CH]1CCSCC1 | 293.9 |
| C-H | [CH2]OC(=O)N(O)c1ccc(OC2CCSCC2)nn1 + hydrogen atom ([H]) | 398.2 |
| O-H | COC(=O)N([O])c1ccc(OC2CCSCC2)nn1 + hydrogen atom ([H]) | 327.8 |
| C-H | COC(=O)N(O)c1[c]cc(OC2CCSCC2)nn1 + hydrogen atom ([H]) | 472.8 |
| C-H | COC(=O)N(O)c1c[c]c(OC2CCSCC2)nn1 + hydrogen atom ([H]) | 457.8 |
| C-H | COC(=O)N(O)c1ccc(O[C]2CCSCC2)nn1 + hydrogen atom ([H]) | 394.9 |
| C-H | COC(=O)N(O)c1ccc(OC2[CH]CSCC2)nn1 + hydrogen atom ([H]) | 397.1 |